# Conformers, computed (isolated molecules, atoms numbered as in the SMILES, hydrogens last, machine-learned potential, ±0.004 eV)

## N#C[C@H]1C[C@@H](O)CO1

conformer: shape | ΔE (eV)
- 1: C4-C5-O6-H13 -72° | 0.000
- 2: C4-C5-O6-H13 -58° | 0.000
- 3: C4-C5-O6-H13 -169° | 0.025

## N#C[C@H]1C[C@H](c2ccccc2)CO1

- 1: C4-C5-C6-C7 117° | 0.000
- 2: C4-C5-C6-C7 122° | 0.004
- 3: C4-C5-C6-C7 -91° | 0.025

## N#C[C@H]1CO[C@H](C(F)(F)F)C1

- 1: O5-C6-C7-F8 175° | 0.000
- 2: O5-C6-C7-F8 61° | 0.011

## N#C[C@H]1CO[C@H](C=O)C1

- 1: O5-C6-C7-O8 -149° | 0.000
- 2: O5-C6-C7-O8 -139° | 0.023
- 3: O5-C6-C7-O8 -21° | 0.060
- 4: O5-C6-C7-O8 -11° | 0.082

## N#C[C@H]1CO[C@@H](C=O)C1

- 1: O5-C6-C7-O8 168° | 0.000
- 2: O5-C6-C7-O8 -147° | 0.005
- 3: O5-C6-C7-O8 10° | 0.047

## N#C[C@H]1CO[C@H](CN)C1

- 1: O5-C6-C7-N8 -63°; C6-C7-N8-H16 -172° | 0.000
- 2: O5-C6-C7-N8 -57°; C6-C7-N8-H16 69° | 0.042
- 3: O5-C6-C7-N8 61°; C6-C7-N8-H16 64° | 0.061
- 4: O5-C6-C7-N8 -59°; C6-C7-N8-H16 53° | 0.074
- 5: O5-C6-C7-N8 59°; C6-C7-N8-H16 -54° | 0.094